## Conformers, computed (gas phase, atoms numbered as in the SMILES, hydrogens last, ±0.004 eV)

### O=C(Oc1ccccc1)[C@@H]1SC[C@@H]2[C@H]3CCCC[C@@H]3CC[C@H]2S1

conformer  shape                                                 relative energy (eV)
1          O1-C2-O3-C4 -2°; C2-O3-C4-C5 111°; O1-C2-C10-S11 71°  0.000
2          O1-C2-O3-C4 -1°; C2-O3-C4-C5 -72°; O1-C2-C10-S11 67°  0.001
3          O1-C2-O3-C4 1°; C2-O3-C4-C5 63°; O1-C2-C10-S11 68°    0.003
4          O1-C2-O3-C4 4°; C2-O3-C4-C5 109°; O1-C2-C10-S11 50°   0.006
5          O1-C2-O3-C4 4°; C2-O3-C4-C5 -125°; O1-C2-C10-S11 51°  0.007

### O=C(Oc1ccccc1)[C@@H]1SC[C@@H]2[C@H]3CCCC[C@H]3CC[C@H]2S1

conformer  shape                                                                                                                                                                                                                                               relative energy (eV)
1          O1-C2-O3-C4 -4°; C2-O3-C4-C5 97°; O1-C2-C10-S11 77°; C2 on C10 axial; C14 on C13 equatorial; C21 on C22 equatorial; C12 on C13 equatorial; C15 on C14 equatorial; C18 on C19 axial; S23 on C22 equatorial; C13 on C14 axial; C20 on C19 equatorial  0.000
2          O1-C2-O3-C4 -5°; C2-O3-C4-C5 -76°; O1-C2-C10-S11 102°                                                                                                                                                                                               0.271
3          O1-C2-O3-C4 7°; C2-O3-C4-C5 68°; O1-C2-C10-S11 15°                                                                                                                                                                                                  0.302
4          O1-C2-O3-C4 3°; C2-O3-C4-C5 -73°; O1-C2-C10-S11 9°                                                                                                                                                                                                  0.309
5          O1-C2-O3-C4 -3°; C2-O3-C4-C5 -119°; O1-C2-C10-S11 -144°                                                                                                                                                                                             0.327